## Bond dissociation enthalpy by substituent, calculated (isolated molecules, 298.15 K, from a machine-learned potential, ±2 kJ/mol)

substituent	molecule	product	bond dissociation enthalpy (kJ/mol)
methoxy	COCNC(=O)C(N)Cl	COC[NH] + NC(Cl)[C]=O	418.6
4-(trifluoromethyl)phenyl	NC(Cl)C(=O)NCc1ccc(C(F)(F)F)cc1	NC(Cl)[C]=O + [NH]Cc1ccc(C(F)(F)F)cc1	419.0
methylsulfonyl	CS(=O)(=O)CNC(=O)C(N)Cl	CS(=O)(=O)C[NH] + NC(Cl)[C]=O	419.3
dimethylamino	CN(C)CNC(=O)C(N)Cl	CN(C)C[NH] + NC(Cl)[C]=O	420.5
methylthio	CSCNC(=O)C(N)Cl	CSC[NH] + NC(Cl)[C]=O	421.2

substituent	molecule	product	bond dissociation enthalpy (kJ/mol)
H	CC(=O)NCCCO	CC(=O)N[CH]CCO + [H]	384.6
isopropyl	CC(=O)NCC(CO)C(C)C	CC(=O)N[CH]C(CO)C(C)C + [H]	396.3
nitro	CC(=O)NCC(CO)[N+](=O)[O-]	CC(=O)N[CH]C(CO)[N+](=O)[O-] + [H]	400.5
difluoromethyl	CC(=O)NCC(CO)C(F)F	CC(=O)N[CH]C(CO)C(F)F + [H]	401.5
methyl	CC(=O)NCC(C)CO	CC(=O)N[CH]C(C)CO + [H]	405.2

substituent	molecule	product	bond dissociation enthalpy (kJ/mol)
benzyl	O=Cc1c[nH]c2cc(Cc3ccccc3)ccc12	O=Cc1c[nH]c2cc(Cc3ccccc3)c[c]c12 + [H]	477.9
cyclopropyl	O=Cc1c[nH]c2cc(C3CC3)ccc12	O=Cc1c[nH]c2cc(C3CC3)c[c]c12 + [H]	478.1
amino	Nc1ccc2c(C=O)c[nH]c2c1	Nc1c[c]c2c(C=O)c[nH]c2c1 + [H]	479.4
fluoro	O=Cc1c[nH]c2cc(F)ccc12	O=Cc1c[nH]c2cc(F)c[c]c12 + [H]	481.3
methylsulfonyl	CS(=O)(=O)c1ccc2c(C=O)c[nH]c2c1	CS(=O)(=O)c1c[c]c2c(C=O)c[nH]c2c1 + [H]	481.7